Conformers, calculated (isolated molecules, atoms numbered as in the SMILES, hydrogens last, ±0.4 kJ/mol)

**NC[C@H]1C[C@H]([N+](=O)[O-])OC1=O**

conformer: shape | energy above the lowest (kJ/mol)
1: H12-N1-C2-C3 162°; N1-C2-C3-C4 -60°; C4-C5-N6-O7 -82° | 0.00
2: H12-N1-C2-C3 64°; N1-C2-C3-C4 172°; C4-C5-N6-O7 -85° | 7.09
3: H12-N1-C2-C3 -171°; N1-C2-C3-C4 61°; C4-C5-N6-O7 -81° | 7.61
4: H12-N1-C2-C3 54°; N1-C2-C3-C4 177°; C4-C5-N6-O7 95° | 8.02
5: H12-N1-C2-C3 61°; N1-C2-C3-C4 -62°; C4-C5-N6-O7 -84° | 9.10

**NC[C@H]1C[C@@H]([N+](=O)[O-])OC1=O**

1: H12-N1-C2-C3 -76°; N1-C2-C3-C4 -49°; C4-C5-N6-O7 -69° | 0.00
2: H12-N1-C2-C3 75°; N1-C2-C3-C4 64°; C4-C5-N6-O7 -92° | 0.67
3: H12-N1-C2-C3 57°; N1-C2-C3-C4 179°; C4-C5-N6-O7 -89° | 3.28
4: H12-N1-C2-C3 -78°; N1-C2-C3-C4 -59°; C4-C5-N6-O7 -89° | 3.83
5: H12-N1-C2-C3 161°; N1-C2-C3-C4 68°; C4-C5-N6-O7 -89° | 5.70

**C=CO[C@H](/C=C/C(=C)C)CCl**

1: C1-C2-O3-C4 7°; C2-O3-C4-C5 -82°; O3-C4-C5-C6 -7°; C5-C6-C7-C8 -180°; O3-C4-C10-Cl11 -174° | 0.00
2: C1-C2-O3-C4 -1°; C2-O3-C4-C5 -158°; O3-C4-C5-C6 128°; C5-C6-C7-C8 -180°; O3-C4-C10-Cl11 -169° | 1.09
3: C1-C2-O3-C4 173°; C2-O3-C4-C5 -73°; O3-C4-C5-C6 126°; C5-C6-C7-C8 -180°; O3-C4-C10-Cl11 -66° | 4.46
4: C1-C2-O3-C4 2°; C2-O3-C4-C5 -159°; O3-C4-C5-C6 127°; C5-C6-C7-C8 -179°; O3-C4-C10-Cl11 63° | 4.88
5: C1-C2-O3-C4 -160°; C2-O3-C4-C5 -160°; O3-C4-C5-C6 130°; C5-C6-C7-C8 -179°; O3-C4-C10-Cl11 -173° | 6.55

**O=S(=O)(N[C@H]1CO[C@]23OCC[C@H]2NCC[C@@H]3C1)c1ccccc1**

1: O1-S2-N4-C5 -176°; S2-N4-C5-C6 100°; O1-S2-C18-C19 30°; N4 on C5 equatorial; O9 on C8 axial; C12 on C8 equatorial; C15 on C16 axial; O7 on C8 axial; O9 on C8 equatorial; C11 on C12 axial; C17 on C16 equatorial | 0.00
2: O1-S2-N4-C5 -177°; S2-N4-C5-C6 145°; O1-S2-C18-C19 -149°; N4 on C5 equatorial; O9 on C8 axial; C12 on C8 equatorial; C15 on C16 axial; O7 on C8 axial; O9 on C8 equatorial; C11 on C12 axial; C17 on C16 equatorial | 3.87
3: O1-S2-N4-C5 -55°; S2-N4-C5-C6 71°; O1-S2-C18-C19 22° | 5.99
4: O1-S2-N4-C5 -178°; S2-N4-C5-C6 95°; O1-S2-C18-C19 -151°; hydrogen bond N4-H···O9 2.01 Å | 7.08
5: O1-S2-N4-C5 -31°; S2-N4-C5-C6 86°; O1-S2-C18-C19 -173° | 7.10

**O=S(=O)(N[C@H]1CO[C@@]23OCC[C@H]2NCC[C@H]3C1)c1ccccc1**

1: O1-S2-N4-C5 -14°; S2-N4-C5-C6 163°; O1-S2-C18-C19 -172°; N4 on C5 axial; O9 on C8 axial; C12 on C8 equatorial; C15 on C16 axial; O7 on C8 axial; O9 on C8 equatorial; C11 on C12 equatorial; C17 on C16 equatorial | 0.00
2: O1-S2-N4-C5 52°; S2-N4-C5-C6 106°; O1-S2-C18-C19 -18°; N4 on C5 axial; O9 on C8 axial; C12 on C8 equatorial; C15 on C16 axial; O7 on C8 axial; O9 on C8 equatorial; C11 on C12 equatorial; C17 on C16 equatorial | 5.91
3: O1-S2-N4-C5 50°; S2-N4-C5-C6 141°; O1-S2-C18-C19 -16°; N4 on C5 axial; O9 on C8 axial; C12 on C8 equatorial; C15 on C16 axial; O7 on C8 axial; O9 on C8 equatorial; C11 on C12 equatorial; C17 on C16 equatorial | 7.72
4: O1-S2-N4-C5 178°; S2-N4-C5-C6 99°; O1-S2-C18-C19 -32°; N4 on C5 axial; O9 on C8 axial; C12 on C8 equatorial; C15 on C16 axial; O7 on C8 axial; O9 on C8 equatorial; C11 on C12 equatorial; C17 on C16 equatorial | 12.74

**O=S(=O)(N[C@H]1CO[C@@]23OCC[C@@H]2NCC[C@H]3C1)c1ccccc1**

1: O1-S2-N4-C5 -164°; S2-N4-C5-C6 81°; O1-S2-C18-C19 135° | 0.00
2: O1-S2-N4-C5 161°; S2-N4-C5-C6 146°; O1-S2-C18-C19 -143°; N4 on C5 equatorial; O9 on C8 equatorial; C12 on C8 axial; C15 on C16 equatorial; O7 on C8 equatorial; O9 on C8 axial; C11 on C12 equatorial; C17 on C16 axial | 1.14
3: O1-S2-N4-C5 -175°; S2-N4-C5-C6 161°; O1-S2-C18-C19 -155°; N4 on C5 equatorial; O9 on C8 equatorial; C12 on C8 axial; C15 on C16 equatorial; O7 on C8 equatorial; O9 on C8 axial; C11 on C12 equatorial; C17 on C16 axial | 2.00
4: O1-S2-N4-C5 -23°; S2-N4-C5-C6 175°; O1-S2-C18-C19 174°; N4 on C5 equatorial; O9 on C8 equatorial; C12 on C8 axial; C15 on C16 equatorial; O7 on C8 equatorial; O9 on C8 axial; C11 on C12 equatorial; C17 on C16 axial | 3.40
5: O1-S2-N4-C5 -30°; S2-N4-C5-C6 159°; O1-S2-C18-C19 19°; N4 on C5 axial; O9 on C8 axial; C12 on C8 equatorial; C15 on C16 axial; O7 on C8 axial; O9 on C8 equatorial; C11 on C12 axial; C17 on C16 equatorial | 4.05